# Computed reaction energies (isolated molecules, 298.15 K, ±0.6 kcal/mol)

reaction: type, reaction enthalpy (kcal/mol), Gibbs energy of reaction (kcal/mol)
CC(=O)N(C)CP(C)C + ClCl ⇌ CC(=O)N(C)C(Cl)P(C)C + Cl: chlorination of a saturated carbon, -30.9, -30.0
CC(=O)N(C)CP(C)C + O ⇌ CC(=O)O + CNCP(C)C: hydrolysis of the C(=O)-N bond, 6.0, 4.0